**Calculated reaction enthalpies from bond strengths (gas phase, 298.15 K, bond dissociation enthalpies in kJ/mol, machine-learned potential, ±2 kJ/mol)**

COCCSSCC(F)F + Cl (hydrogen chloride) → FC(F)Cl + COCCSSC; broken C-C in COCCSSCC(F)F 372.0, Cl-H in Cl (hydrogen chloride) 431.1; formed C-Cl in FC(F)Cl 360.9, C-H in COCCSSC 398.7; ΔH 803.1 - 759.6 = 43.5 kJ/mol